Electron affinities of radicals (computed, gas phase, 298.15 K, ±2 kJ/mol)

radical: anion | electron affinity (kJ/mol)
- CC(C)C1=CC(C(F)(F)F)=N[N]1: CC(C)c1cc(C(F)(F)F)n[n-]1 | 339.5